Conformers, calculated (gas phase, atoms numbered as in the SMILES, hydrogens last, machine-learned potential, ±0.004 eV)

**COC[Si@@](C)(CBr)n1nnnc1S**

conformer: shape | energy above the lowest (eV)
1: C1-O2-C3-Si4 -175°; O2-C3-Si4-C5 177°; C3-Si4-C6-Br7 -67°; C3-Si4-N8-N9 111°; N11-C12-S13-H24 23° | 0.000
2: C1-O2-C3-Si4 -179°; O2-C3-Si4-C5 -64°; C3-Si4-C6-Br7 61°; C3-Si4-N8-N9 9°; N11-C12-S13-H24 1° | 0.026
3: C1-O2-C3-Si4 -172°; O2-C3-Si4-C5 -169°; C3-Si4-C6-Br7 -68°; C3-Si4-N8-N9 14°; N11-C12-S13-H24 2° | 0.045
4: C1-O2-C3-Si4 179°; O2-C3-Si4-C5 -70°; C3-Si4-C6-Br7 172°; C3-Si4-N8-N9 111°; N11-C12-S13-H24 -2° | 0.047
5: C1-O2-C3-Si4 -179°; O2-C3-Si4-C5 -60°; C3-Si4-C6-Br7 178°; C3-Si4-N8-N9 -27°; N11-C12-S13-H24 -143° | 0.057

**CC(=O)CC=C=Cc1ccccc1**

1: C1-C2-C4-C5 86°; C2-C4-C5-C6 -105°; C6-C7-C8-C9 -169° | 0.000
2: C1-C2-C4-C5 -172°; C2-C4-C5-C6 126°; C6-C7-C8-C9 -2° | 0.003
3: C1-C2-C4-C5 -178°; C2-C4-C5-C6 118°; C6-C7-C8-C9 -2° | 0.004
4: C1-C2-C4-C5 -168°; C2-C4-C5-C6 130°; C6-C7-C8-C9 2° | 0.014
5: C1-C2-C4-C5 -85°; C2-C4-C5-C6 112°; C6-C7-C8-C9 179° | 0.015

**O/N=C\B(O)O**

1: H7-O1-N2-C3 -180°; N2-C3-B4-O5 -180°; C3-B4-O5-H9 -180°; C3-B4-O6-H10 0°; hydrogen bond O6-H···O1 1.93 Å | 0.000
2: H7-O1-N2-C3 -180°; N2-C3-B4-O5 -179°; C3-B4-O5-H9 0°; C3-B4-O6-H10 -1°; hydrogen bond O6-H···O1 1.93 Å | 0.129
3: H7-O1-N2-C3 -180°; N2-C3-B4-O5 180°; C3-B4-O5-H9 0°; C3-B4-O6-H10 -180° | 0.295

**C#C[C@@H]1SC[C@@H](C(F)F)CC[C@@]2(S(N)(=O)=O)[C@H](SC)NC[C@@H]12**

1: C5-C6-C7-F8 63°; C11-C12-S13-N14 55°; C12-S13-N14-H33 -129°; C12-C17-S18-C19 172°; hydrogen bond N20-H···O15 2.16 Å | 0.000
2: C5-C6-C7-F8 -55°; C11-C12-S13-N14 58°; C12-S13-N14-H33 -71°; C12-C17-S18-C19 171°; hydrogen bond N20-H···O16 2.15 Å | 0.015
3: C5-C6-C7-F8 -172°; C11-C12-S13-N14 167°; C12-S13-N14-H33 -101°; C12-C17-S18-C19 170° | 0.072
4: C5-C6-C7-F8 -52°; C11-C12-S13-N14 58°; C12-S13-N14-H33 -129°; C12-C17-S18-C19 170°; hydrogen bond N20-H···O15 2.16 Å | 0.082